Calculated forces (±0.009 eV/Å), one bond to hydrogen stretched or pressed. Atoms in the order of the SMILES, hydrogens last

molecule,bond,relaxed length (Å),length (Å),"force on H, away from its neighbour (eV/Å)",energy above the relaxed shape (eV)
COC(CBr)(OC)[Si](C)(C)C,C7–H19,1.09,1.00,3.74,0.15
CCOC(=O)/C=C/C(=O)OC,C1–H12,1.08,1.31,-4.01,0.54
CS[C@@H]1CC[C@H](c2ccco2)CC1,C1–H14,1.09,1.19,-2.68,0.16
C#CC[C@H]1C(=O)NC(=O)[C@H]1[Si](C)(C)C,C1–H15,1.07,1.27,-4.78,0.61
C=Cc1ccnc(C(F)F)n1,C5–H16,1.08,1.00,3.91,0.16
COCCOCc1ccc(Cl)cc1,C6–H21,1.10,0.96,6.25,0.36